Calculated conformers (gas phase, atoms numbered as in the SMILES, hydrogens last, ±0.4 kJ/mol)

**N#Cc1ccc(CC(=O)/N=C/C(=O)O)cc1**

conformer,shape,relative energy (kJ/mol)
1,C5-C6-C7-C8 -73°; C6-C7-C8-O9 107°; C7-C8-N10-C11 107°; N10-C11-C12-O13 179°; C11-C12-O14-H22 -1°; hydrogen bond O14-H···N10 2.09 Å,0.00
2,C5-C6-C7-C8 68°; C6-C7-C8-O9 -104°; C7-C8-N10-C11 -99°; N10-C11-C12-O13 -177°; C11-C12-O14-H22 1°; hydrogen bond O14-H···N10 2.09 Å,0.05
3,C5-C6-C7-C8 65°; C6-C7-C8-O9 -98°; C7-C8-N10-C11 132°; N10-C11-C12-O13 178°; C11-C12-O14-H22 0°; hydrogen bond O14-H···N10 2.08 Å,2.18
4,C5-C6-C7-C8 64°; C6-C7-C8-O9 -16°; C7-C8-N10-C11 -131°; N10-C11-C12-O13 -179°; C11-C12-O14-H22 0°; hydrogen bond O14-H···N10 2.09 Å,2.69

**N#Cc1ccc(CC(=O)/N=C\C(=O)O)cc1**

conformer,shape,relative energy (kJ/mol)
1,C5-C6-C7-C8 -84°; C6-C7-C8-O9 -167°; C7-C8-N10-C11 -102°; N10-C11-C12-O13 13°; C11-C12-O14-H22 -180°,0.00
2,C5-C6-C7-C8 -94°; C6-C7-C8-O9 159°; C7-C8-N10-C11 103°; N10-C11-C12-O13 -12°; C11-C12-O14-H22 180°,0.08
3,C5-C6-C7-C8 -98°; C6-C7-C8-O9 -22°; C7-C8-N10-C11 -99°; N10-C11-C12-O13 16°; C11-C12-O14-H22 180°,1.13
4,C5-C6-C7-C8 -66°; C6-C7-C8-O9 82°; C7-C8-N10-C11 -100°; N10-C11-C12-O13 15°; C11-C12-O14-H22 180°,3.58